Computed tautomeric equilibria (isolated molecules, 298.15 K, ±0.02 eV)

tautomer A	tautomer B	ΔH (A to B) (eV)	ΔG (A to B) (eV)	B at equilibrium (%)
Sc1ccc2ccoc2c1	S=C1C=c2occc2=CC1	1.172	1.179	<1
C#Cc1cccc(C(N)=O)c1	C#Cc1cccc(C(=N)O)c1	0.499	0.513	<1
C#Cc1cccc(OC(C)=O)c1	C#Cc1cccc(OC(=C)O)c1	1.058	1.075	<1
C=C(C)c1cccc(NC(C)=O)c1	C=C(C)c1cccc(N=C(C)O)c1	0.434	0.453	<1
C=C(C)c1cccc(NC(C)=O)c1	C=C(O)Nc1cccc(C(=C)C)c1	1.047	1.069	<1